Tautomers, computed (isolated molecules, 298.15 K, from a machine-learned potential, ±1.7 kJ/mol)

| tautomer A | tautomer B | ΔH (A to B) (kJ/mol) | ΔG (A to B) (kJ/mol) | B at equilibrium (%) |
| --- | --- | --- | --- | --- |
| C=C(O)CN1CCN=N1 | CC(=O)CN1CCN=N1 | -40.9 | -44.5 | >99 |
| CC(O)=CN1CCN=N1 | CC(=O)CN1CCN=N1 | -25.5 | -28.6 | >99 |
| OC=C1COC(C2CC2)C1 | O=CC1COC(C2CC2)C1 | -33.1 | -33.8 | >99 |